Computed conformers (isolated molecules, atoms numbered as in the SMILES, hydrogens last, ±0.004 eV)

N[C@H]1C[C@H](C(F)(F)F)C(=O)O1

conformer: shape | relative energy (eV)
- 1: H12-N1-C2-C3 -59°; C3-C4-C5-F6 -57° | 0.000
- 2: H12-N1-C2-C3 -175°; C3-C4-C5-F6 -64° | 0.050
- 3: H12-N1-C2-C3 -173°; C3-C4-C5-F6 -62° | 0.101
- 4: H12-N1-C2-C3 160°; C3-C4-C5-F6 -56° | 0.176

N[C@H]1C[C@@H](C(F)(F)F)C(=O)O1

- 1: H12-N1-C2-C3 -58°; C3-C4-C5-F6 -175° | 0.000
- 2: H12-N1-C2-C3 -178°; C3-C4-C5-F6 58° | 0.021
- 3: H12-N1-C2-C3 130°; C3-C4-C5-F6 -56° | 0.179
- 4: H12-N1-C2-C3 58°; C3-C4-C5-F6 -58° | 0.213

N[C@H]1C[C@H](C(F)(F)F)OC1=O

- 1: H12-N1-C2-C3 -64°; C3-C4-C5-F6 -176° | 0.000
- 2: H12-N1-C2-C3 -169°; C3-C4-C5-F6 -57° | 0.044
- 3: H12-N1-C2-C3 -56°; C3-C4-C5-F6 -58° | 0.085
- 4: H12-N1-C2-C3 -60°; C3-C4-C5-F6 66° | 0.130
- 5: H12-N1-C2-C3 66°; C3-C4-C5-F6 62° | 0.210

N[C@H]1C[C@@H](C2CC2)OC1=O

- 1: H11-N1-C2-C3 -175°; C3-C4-C5-C6 -90° | 0.000
- 2: H11-N1-C2-C3 -175°; C3-C4-C5-C6 152° | 0.011
- 3: H11-N1-C2-C3 -151°; C3-C4-C5-C6 79° | 0.024
- 4: H11-N1-C2-C3 -176°; C3-C4-C5-C6 42° | 0.044
- 5: H11-N1-C2-C3 -169°; C3-C4-C5-C6 -93° | 0.067

N[C@H]1C[C@@H](C=O)OC1=O

- 1: H10-N1-C2-C3 67°; C3-C4-C5-O6 -61° | 0.000
- 2: H10-N1-C2-C3 89°; C3-C4-C5-O6 -92° | 0.021
- 3: H10-N1-C2-C3 -178°; C3-C4-C5-O6 -90° | 0.025
- 4: H10-N1-C2-C3 -167°; C3-C4-C5-O6 -21° | 0.092

N[C@H]1C[C@H](CO)C(=O)O1

- 1: H10-N1-C2-C3 -174°; C3-C4-C5-O6 179°; C4-C5-O6-H18 54°; hydrogen bond O6-H···O8 2.09 Å | 0.000
- 2: H10-N1-C2-C3 -58°; C3-C4-C5-O6 -179°; C4-C5-O6-H18 45°; hydrogen bond O6-H···O8 2.14 Å | 0.033
- 3: H10-N1-C2-C3 -59°; C3-C4-C5-O6 -52°; C4-C5-O6-H18 -170° | 0.052
- 4: H10-N1-C2-C3 66°; C3-C4-C5-O6 179°; C4-C5-O6-H18 54°; hydrogen bond O6-H···O8 2.10 Å | 0.086
- 5: H10-N1-C2-C3 -58°; C3-C4-C5-O6 64°; C4-C5-O6-H18 73° | 0.104